Binding of pairs of molecules (computed, isolated molecules, best geometry found, against the relaxed molecules far apart, ±0.4 kJ/mol):

{"pair": "NC(N)=O with [SiH4]", "energy_gained_on_contact_kj_per_mol": 12.5, "closest_contact": "H···H 2.29 Å"}
{"pair": "CC=O with O=C=O", "energy_gained_on_contact_kj_per_mol": 13.8, "closest_contact": "H···O 2.62 Å"}